# Calculated conformers (isolated molecules, atoms numbered as in the SMILES, hydrogens last, from a machine-learned potential, ±0.4 kJ/mol)

## C[C@H](CB(O)O)n1ncnn1

conformer: shape | ΔE (kJ/mol)
1: C1-C2-C3-B4 173°; C2-C3-B4-O5 78°; C3-B4-O5-H18 -4°; C3-B4-O6-H19 180°; C1-C2-N7-N8 -65°; hydrogen bond O5-H···N11 2.05 Å | 0.0
2: C1-C2-C3-B4 68°; C2-C3-B4-O5 19°; C3-B4-O5-H18 177°; C3-B4-O6-H19 2°; C1-C2-N7-N8 64° | 4.8
3: C1-C2-C3-B4 -67°; C2-C3-B4-O5 -103°; C3-B4-O5-H18 3°; C3-B4-O6-H19 -179°; C1-C2-N7-N8 42° | 11.3
4: C1-C2-C3-B4 -65°; C2-C3-B4-O5 -127°; C3-B4-O5-H18 -178°; C3-B4-O6-H19 -179°; C1-C2-N7-N8 76° | 18.8
5: C1-C2-C3-B4 -66°; C2-C3-B4-O5 173°; C3-B4-O5-H18 178°; C3-B4-O6-H19 -178°; C1-C2-N7-N8 170° | 22.6

## C#C[C@]1(B(O)OC)C[C@H](Cl)O[C@H](C=C)[C@H]1CN

1: C2-C3-B4-O5 -104°; C3-B4-O5-H19 -2°; C3-B4-O6-C7 -174°; O11-C12-C13-C14 -11°; C12-C15-C16-N17 40°; C2 on C3 equatorial; B4 on C3 axial; Cl10 on C9 equatorial; C13 on C12 equatorial; C16 on C15 equatorial; hydrogen bond N17-H···O6 2.05 Å | 0.0
2: C2-C3-B4-O5 -89°; C3-B4-O5-H19 -1°; C3-B4-O6-C7 -176°; O11-C12-C13-C14 -10°; C12-C15-C16-N17 38°; C2 on C3 equatorial; B4 on C3 axial; Cl10 on C9 equatorial; C13 on C12 equatorial; C16 on C15 equatorial; hydrogen bond N17-H···O6 2.01 Å | 1.9
3: C2-C3-B4-O5 92°; C3-B4-O5-H19 -177°; C3-B4-O6-C7 176°; O11-C12-C13-C14 117°; C12-C15-C16-N17 -91°; C2 on C3 equatorial; B4 on C3 axial; Cl10 on C9 equatorial; C13 on C12 equatorial; C16 on C15 equatorial | 5.1
4: C2-C3-B4-O5 -87°; C3-B4-O5-H19 176°; C3-B4-O6-C7 -177°; O11-C12-C13-C14 117°; C12-C15-C16-N17 -91°; C2 on C3 equatorial; B4 on C3 axial; Cl10 on C9 equatorial; C13 on C12 equatorial; C16 on C15 equatorial | 5.3

## C#C[C@]1(B(O)OC)C[C@H](Cl)O[C@H](C=C)[C@@H]1CN

1: C2-C3-B4-O5 12°; C3-B4-O5-H19 -5°; C3-B4-O6-C7 -180°; O11-C12-C13-C14 2°; C12-C15-C16-N17 -67°; C2 on C3 equatorial; B4 on C3 axial; Cl10 on C9 equatorial; C13 on C12 equatorial; C16 on C15 axial | 0.0
2: C2-C3-B4-O5 87°; C3-B4-O5-H19 -175°; C3-B4-O6-C7 175°; O11-C12-C13-C14 1°; C12-C15-C16-N17 -64°; C2 on C3 equatorial; B4 on C3 axial; Cl10 on C9 equatorial; C13 on C12 equatorial; C16 on C15 axial | 11.9
3: C2-C3-B4-O5 86°; C3-B4-O5-H19 -176°; C3-B4-O6-C7 176°; O11-C12-C13-C14 2°; C12-C15-C16-N17 -65°; C2 on C3 equatorial; B4 on C3 axial; Cl10 on C9 equatorial; C13 on C12 equatorial; C16 on C15 axial | 16.9
4: C2-C3-B4-O5 -125°; C3-B4-O5-H19 179°; C3-B4-O6-C7 -9°; O11-C12-C13-C14 0°; C12-C15-C16-N17 -78°; C2 on C3 equatorial; B4 on C3 axial; Cl10 on C9 equatorial; C13 on C12 equatorial; C16 on C15 axial | 29.0

## C#C[C@]1(B(O)OC)C[C@H](Cl)O[C@@H](C=C)[C@@H]1CN

1: C2-C3-B4-O5 -29°; C3-B4-O5-H19 18°; C3-B4-O6-C7 168°; O11-C12-C13-C14 -1°; C12-C15-C16-N17 -167° | 0.0
2: C2-C3-B4-O5 -91°; C3-B4-O5-H19 177°; C3-B4-O6-C7 -177°; O11-C12-C13-C14 -130°; C12-C15-C16-N17 -66° | 6.3
3: C2-C3-B4-O5 -100°; C3-B4-O5-H19 177°; C3-B4-O6-C7 -179°; O11-C12-C13-C14 -11°; C12-C15-C16-N17 71°; C2 on C3 equatorial; B4 on C3 axial; Cl10 on C9 equatorial; C13 on C12 axial; C16 on C15 axial | 13.2

## C=C[C@H](Cl)C[C@@H](C=C)C1CC1

1: C1-C2-C3-Cl4 -119°; C2-C3-C5-C6 -175°; C3-C5-C6-C7 69°; C5-C6-C7-C8 12°; C5-C6-C9-C10 81° | 0.0
2: C1-C2-C3-Cl4 -119°; C2-C3-C5-C6 -177°; C3-C5-C6-C7 61°; C5-C6-C7-C8 -118°; C5-C6-C9-C10 -158° | 0.2
3: C1-C2-C3-Cl4 -113°; C2-C3-C5-C6 -68°; C3-C5-C6-C7 169°; C5-C6-C7-C8 122°; C5-C6-C9-C10 92° | 0.2
4: C1-C2-C3-Cl4 3°; C2-C3-C5-C6 -171°; C3-C5-C6-C7 62°; C5-C6-C7-C8 -117°; C5-C6-C9-C10 -156° | 3.0
5: C1-C2-C3-Cl4 -116°; C2-C3-C5-C6 -62°; C3-C5-C6-C7 176°; C5-C6-C7-C8 13°; C5-C6-C9-C10 -142° | 5.4

## C=C/C=C/C(=O)CCC(C)=O

1: C1-C2-C3-C4 -180°; C3-C4-C5-O6 -179°; C4-C5-C7-C8 -178°; C5-C7-C8-C9 67°; C7-C8-C9-C10 -150° | 0.0
2: C1-C2-C3-C4 180°; C3-C4-C5-O6 -1°; C4-C5-C7-C8 177°; C5-C7-C8-C9 -67°; C7-C8-C9-C10 152° | 0.6
3: C1-C2-C3-C4 180°; C3-C4-C5-O6 180°; C4-C5-C7-C8 -179°; C5-C7-C8-C9 180°; C7-C8-C9-C10 180° | 3.8
4: C1-C2-C3-C4 180°; C3-C4-C5-O6 -1°; C4-C5-C7-C8 -179°; C5-C7-C8-C9 -178°; C7-C8-C9-C10 -179° | 4.9